Geometry, calculated (isolated molecules, Å, at the energy minimum)

21
C8H10O3
H 3.413 1.073 1.892
C -0.195 0.501 -1.680
H -2.399 -0.332 1.284
H 3.280 -0.477 2.767
C 2.734 0.304 2.251
C -1.570 0.811 -1.075
H -3.239 -1.796 0.530
H -2.109 1.458 -1.770
C 0.705 -0.240 -0.723
H -0.315 -0.078 -2.597
O 2.089 -0.345 1.150
C 0.860 -1.554 -0.790
C -2.683 -0.880 0.394
C -2.361 -0.431 -0.818
H 0.306 1.432 -1.944
C 1.351 0.473 0.373
O 1.238 1.660 0.565
H -2.658 -1.006 -1.690
H 1.996 0.756 2.908
O 0.986 -2.698 -0.882
H -1.431 1.369 -0.148

Structure: C=CCCC(=C=O)C(=O)OC